# Reaction thermochemistry, calculated (gas phase, 298.15 K, from a machine-learned potential, ±0.6 kcal/mol)

| reaction | type | reaction enthalpy (kcal/mol) |
| --- | --- | --- |
| CS(=O)(=O)C=[N+]=[N-] + water (O) → CS(=O)(=O)CO + nitrogen (N#N) | exchange of diazo nitrogen for water | -58.4 |
| CS(=O)(=O)C=[N+]=[N-] + chlorine (ClCl) → [N-]=[N+]=CS(=O)(=O)CCl + hydrogen chloride (Cl) | chlorination of a saturated carbon | -23.6 |
| CC(N)O + chlorine (ClCl) → CC(N)(O)Cl + hydrogen chloride (Cl) | chlorination of a saturated carbon | -35.7 |
| CC(N)O + chlorine (ClCl) → NC(O)CCl + hydrogen chloride (Cl) | chlorination of a saturated carbon | -29.3 |
| C=CC(=O)OCCOC + water (O) → COCCOC(=O)CCO | addition of water to the C=C bond | -10.4 |
| C=CC(=O)OCCOC + 1,3-butadiene (C=CC=C) → COCCOC(=O)C1CC=CCC1 | Diels-Alder reaction with 1,3-butadiene | -39.2 |
| C#CCBCF + chlorine (ClCl) → C#CC(Cl)BCF + hydrogen chloride (Cl) | chlorination of a saturated carbon | -25.9 |
| C#CCBCF + hydrogen ([H][H]) → C=CCBCF | hydrogenation of the C#C bond to C=C | -39.9 |
| N#Cc1nc(O)c[nH]1 + nitric acid (O[N+](=O)[O-]) → N#Cc1nc(O)c([N+](=O)[O-])[nH]1 + water (O) | nitration of the aromatic ring with nitric acid | -27.0 |
| N#Cc1nc(O)c[nH]1 + methane (C) → hydrogen cyanide (C#N) + Cc1nc(O)c[nH]1 | exchange of groups with methane | 3.5 |
| C=C(C)C=CCC=O + methylamine (CN) → C=C(C)C=CCC=NC + water (O) | imine formation with methylamine | -5.3 |
| C=C(C)C=CCC=O + hydrogen bromide (Br) → C=C(C)C(Br)CCC=O | addition of hydrogen bromide to the C=C bond | -15.0 |